# Bond dissociation enthalpy by substituent, calculated (gas phase, 298.15 K, ±1.9 kJ/mol)

substituent	molecule	product	bond dissociation enthalpy (kJ/mol)
2-oxopropyl	CC(=O)CCOCOCS	CC(=O)CCO[CH]OCS + [H]	416.0
H	COCOCS	CO[CH]OCS + [H]	410.0
cyclobutyl	SCOCOCC1CCC1	SCO[CH]OCC1CCC1 + [H]	414.4
vinyl	C=CCOCOCS	C=CCO[CH]OCS + [H]	410.9
difluoromethyl	FC(F)COCOCS	FC(F)CO[CH]OCS + [H]	419.4
mercapto	SCOCOCS	SCO[CH]OCS + [H]	411.2

substituent	molecule	product	bond dissociation enthalpy (kJ/mol)
amino	NC=C=CCC(N)=O	NC=C=C[CH]C(N)=O + [H]	345.8
tert-butyl	CC(C)(C)C=C=CCC(N)=O	CC(C)(C)C=C=C[CH]C(N)=O + [H]	349.3
formyl	NC(=O)CC=C=CC=O	NC(=O)[CH]C=C=CC=O + [H]	349.2
methylsulfinyl	CS(=O)C=C=CCC(N)=O	CS(=O)C=C=C[CH]C(N)=O + [H]	370.2
dimethylphosphino	CP(C)C=C=CCC(N)=O	CP(C)C=C=C[CH]C(N)=O + [H]	348.3
H	C=C=CCC(N)=O	C=C=C[CH]C(N)=O + [H]	344.7

substituent	molecule	product	bond dissociation enthalpy (kJ/mol)
H	C=CCCCBr	[CH2]CCC=C + [Br]	301.4
dimethylamino	C=CCCC(Br)N(C)C	C=CCC[CH]N(C)C + [Br]	298.3
acetamido	C=CCCC(Br)NC(C)=O	C=CCC[CH]NC(C)=O + [Br]	279.2
methyl	C=CCCC(C)Br	C=CCC[CH]C + [Br]	301.7
fluoro	C=CCCC(F)Br	C=CCC[CH]F + [Br]	298.3
2-thienyl	C=CCCC(Br)c1cccs1	C=CCC[CH]c1cccs1 + [Br]	237.4
4-aminophenyl	C=CCCC(Br)c1ccc(N)cc1	C=CCC[CH]c1ccc(N)cc1 + [Br]	252.9